**Computed electron affinities of radicals (isolated molecules, 298.15 K, ±0.03 eV)**

radical                            anion                               electron affinity (eV)
CC(=O)c1cccc(C(=O)O[CH]C(=O)O)c1   CC(=O)c1cccc(C(=O)O[CH-]C(=O)O)c1   2.190
[CH2]C(=O)c1cccc(C(=O)OCC(=O)O)c1  [CH2-]C(=O)c1cccc(C(=O)OCC(=O)O)c1  2.438
CC(=O)c1cccc(C(=O)OCC([O])=O)c1    CC(=O)c1cccc(C(=O)OCC(=O)[O-])c1    4.030